Calculated effects of one substituent (gas phase, 298.15 K, machine-learned potential, ±2 kJ/mol)

**Bond dissociation enthalpy**

substituent	molecule	product	bond dissociation enthalpy (kJ/mol)
nitro	C#Cc1cccnc1[N+](=O)[O-]	C#Cc1[c]ccnc1[N+](=O)[O-] + [H]	478.4
fluoro	C#Cc1cccnc1F	C#Cc1[c]ccnc1F + [H]	478.1
ethynyl	C#Cc1cccnc1C#C	C#Cc1[c]ccnc1C#C + [H]	475.5
formyl	C#Cc1cccnc1C=O	C#Cc1[c]ccnc1C=O + [H]	476.3
cyano	C#Cc1cccnc1C#N	C#Cc1[c]ccnc1C#N + [H]	477.7
methoxycarbonyl	C#Cc1cccnc1C(=O)OC	C#Cc1[c]ccnc1C(=O)OC + [H]	475.9
bromo	C#Cc1cccnc1Br	C#Cc1[c]ccnc1Br + [H]	475.4
carboxy	C#Cc1cccnc1C(=O)O	C#Cc1[c]ccnc1C(=O)O + [H]	477.8

substituent	molecule	product	bond dissociation enthalpy (kJ/mol)
phenyl	CN(C)c1ccc(-c2ccccc2)cn1	CN(C)c1c[c]c(-c2ccccc2)cn1 + [H]	467.5
methylsulfonyl	CN(C)c1ccc(S(C)(=O)=O)cn1	CN(C)c1c[c]c(S(C)(=O)=O)cn1 + [H]	475.4
acetoxy	CC(=O)Oc1ccc(N(C)C)nc1	CC(=O)Oc1[c]cc(N(C)C)nc1 + [H]	473.7
amino	CN(C)c1ccc(N)cn1	CN(C)c1c[c]c(N)cn1 + [H]	469.7
aminomethyl	CN(C)c1ccc(CN)cn1	CN(C)c1c[c]c(CN)cn1 + [H]	467.2
nitro	CN(C)c1ccc([N+](=O)[O-])cn1	CN(C)c1c[c]c([N+](=O)[O-])cn1 + [H]	480.8
benzyl	CN(C)c1ccc(Cc2ccccc2)cn1	CN(C)c1c[c]c(Cc2ccccc2)cn1 + [H]	468.7
acetamido	CC(=O)Nc1ccc(N(C)C)nc1	CC(=O)Nc1[c]cc(N(C)C)nc1 + [H]	472.0

**Hydrogenation of the C#C bond to C=C with [H][H]**

substituent	molecule	product	reaction enthalpy (kJ/mol)
H	CC#CCS	CC=CCS	-170.7
cyclopropyl	SCC#CCC1CC1	SCC=CCC1CC1	-171.1
bromo	SCC#CCBr	SCC=CCBr	-184.4
vinyl	C=CCC#CCS	C=CCC=CCS	-171.2
formyl	O=CCC#CCS	O=CCC=CCS	-176.4
acetamido	CC(=O)NCC#CCS	CC(=O)NCC=CCS	-180.5
cyano	N#CCC#CCS	N#CCC=CCS	-186.6
carboxy	O=C(O)CC#CCS	O=C(O)CC=CCS	-180.6